# Computed enthalpies of homolysis (isolated molecules, 298.15 K, ±0.5 kcal/mol)

## COC(C)(OC)c1ccncc1

bond: radicals formed; enthalpy of homolysis (kcal/mol)
C-H: COC(C)(OC)c1[c]cncc1 + hydrogen atom ([H]); 113.6
C-H: COC(C)(OC)c1c[c]ncc1 + hydrogen atom ([H]); 107.2
C-H: [CH2]C(OC)(OC)c1ccncc1 + hydrogen atom ([H]); 103.0
C-C: CO[C](C)OC + [c]1ccncc1; 99.8
C-H: [CH2]OC(C)(OC)c1ccncc1 + hydrogen atom ([H]); 96.6
C-O: methyl radical ([CH3]) + COC(C)([O])c1ccncc1; 84.3
C-C: CO[C](OC)c1ccncc1 + methyl radical ([CH3]); 79.5
C-O: methoxy radical (C[O]) + CO[C](C)c1ccncc1; 79.2

## Cc1ccc2nc(S(C)(=O)=O)[nH]c2c1

C-H: Cc1c[c]c2nc(S(C)(=O)=O)[nH]c2c1 + hydrogen atom ([H]); 114.7
C-H: Cc1[c]c2[nH]c(S(C)(=O)=O)nc2cc1 + hydrogen atom ([H]); 114.1
C-H: Cc1[c]cc2nc(S(C)(=O)=O)[nH]c2c1 + hydrogen atom ([H]); 113.1
C-H: [CH2]S(=O)(=O)c1nc2ccc(C)cc2[nH]1 + hydrogen atom ([H]); 104.7
C-C: methyl radical ([CH3]) + CS(=O)(=O)c1nc2cc[c]cc2[nH]1; 103.8
N-H: Cc1ccc2c(c1)[N]C(S(C)(=O)=O)=N2 + hydrogen atom ([H]); 102.6
C-H: [CH2]c1ccc2nc(S(C)(=O)=O)[nH]c2c1 + hydrogen atom ([H]); 89.3
C-S: Cc1ccc2n[c][nH]c2c1 + C[S](=O)=O; 83.6
C-S: Cc1ccc2nc([S](=O)=O)[nH]c2c1 + methyl radical ([CH3]); 74.3

## CC(=O)NCC(C)CS

N-H: CC(=O)[N]CC(C)CS + hydrogen atom ([H]); 107.3
C-H: [CH2]C(CS)CNC(C)=O + hydrogen atom ([H]); 101.4
C-H: [CH2]C(=O)NCC(C)CS + hydrogen atom ([H]); 98.5
C-N: CC([NH])=O + [CH2]C(C)CS; 98.2
C-N: acetyl radical (C[C]=O) + CC(C[NH])CS; 97.5
C-H: C[C](CS)CNC(C)=O + hydrogen atom ([H]); 95.8
C-H: CC(=O)NCC(C)[CH]S + hydrogen atom ([H]); 95.3
C-H: CC(=O)N[CH]C(C)CS + hydrogen atom ([H]); 95.0
C-C: methyl radical ([CH3]) + CC(CS)CN[C]=O; 88.9
S-H: CC(=O)NCC(C)C[S] + hydrogen atom ([H]); 88.5
C-C: CC(=O)NC[CH]CS + methyl radical ([CH3]); 88.1
C-C: C[CH]CNC(C)=O + [CH2]S; 84.6
C-C: [CH2]NC(C)=O + C[CH]CS; 82.9
C-S: [CH2]C(C)CNC(C)=O + sulfanyl radical ([SH]); 76.7

## CC(=O)OCC(N)CC(N)=O

N-H: CC(=O)OCC(N)CC([NH])=O + hydrogen atom ([H]); 113.9
N-H: CC(=O)OCC([NH])CC(N)=O + hydrogen atom ([H]); 100.8
C-N: CC(=O)OCC(N)C[C]=O + amino radical ([NH2]); 100.4
C-O: acetyl radical (C[C]=O) + NC(=O)CC(N)C[O]; 99.5
C-H: CC(=O)O[CH]C(N)CC(N)=O + hydrogen atom ([H]); 99.0
C-H: [CH2]C(=O)OCC(N)CC(N)=O + hydrogen atom ([H]); 98.9
C-H: CC(=O)OCC(N)[CH]C(N)=O + hydrogen atom ([H]); 96.8
C-C: methyl radical ([CH3]) + NC(=O)CC(N)CO[C]=O; 94.6
C-O: CC([O])=O + [CH2]C(N)CC(N)=O; 90.0
C-C: [CH2]C(N)COC(C)=O + N[C]=O; 89.8
C-H: CC(=O)OC[C](N)CC(N)=O + hydrogen atom ([H]); 89.6
C-N: CC(=O)OC[CH]CC(N)=O + amino radical ([NH2]); 86.2
C-C: [CH2]OC(C)=O + N[CH]CC(N)=O; 83.2
C-C: CC(=O)OC[CH]N + [CH2]C(N)=O; 79.1

## CC(=O)NCNC(=O)Cc1ccccc1

C-H: CC(=O)NCNC(=O)Cc1[c]cccc1 + hydrogen atom ([H]); 113.5
C-H: CC(=O)NCNC(=O)Cc1cc[c]cc1 + hydrogen atom ([H]); 112.9
C-H: CC(=O)NCNC(=O)Cc1c[c]ccc1 + hydrogen atom ([H]); 112.6
N-H: CC(=O)NC[N]C(=O)Cc1ccccc1 + hydrogen atom ([H]); 109.5
N-H: CC(=O)[N]CNC(=O)Cc1ccccc1 + hydrogen atom ([H]); 109.4
C-N: CC(=O)NC[NH] + O=[C]Cc1ccccc1; 101.0
C-N: acetyl radical (C[C]=O) + [NH]CNC(=O)Cc1ccccc1; 100.2
C-C: [CH2]C(=O)NCNC(C)=O + phenyl radical ([c]1ccccc1); 100.1
C-H: [CH2]C(=O)NCNC(=O)Cc1ccccc1 + hydrogen atom ([H]); 98.9
C-N: [CH2]NC(C)=O + [NH]C(=O)Cc1ccccc1; 95.4
C-N: CC([NH])=O + [CH2]NC(=O)Cc1ccccc1; 93.7
C-H: CC(=O)N[CH]NC(=O)Cc1ccccc1 + hydrogen atom ([H]); 93.7
C-C: methyl radical ([CH3]) + O=[C]NCNC(=O)Cc1ccccc1; 89.6
C-H: CC(=O)NCNC(=O)[CH]c1ccccc1 + hydrogen atom ([H]); 88.5
C-C: CC(=O)NCN[C]=O + benzyl radical ([CH2]c1ccccc1); 77.8

## O=C(CC1CC1)SCF

C-H: O=C(CC1[CH]C1)SCF + hydrogen atom ([H]); 108.9
C-H: O=C(C[C]1CC1)SCF + hydrogen atom ([H]); 106.3
C-F: [CH2]SC(=O)CC1CC1 + fluorine atom ([F]); 104.1
C-H: O=C(CC1CC1)S[CH]F + hydrogen atom ([H]); 99.1
C-C: [CH2]C(=O)SCF + [CH]1CC1; 93.8
C-H: O=C([CH]C1CC1)SCF + hydrogen atom ([H]); 88.4
C-C: O=[C]SCF + [CH2]C1CC1; 79.6
C-S: O=C([S])CC1CC1 + [CH2]F; 77.2
C-S: O=[C]CC1CC1 + FC[S]; 73.8

## CSC(C)CCCc1ccccc1

C-H: CSC(C)CCCc1cc[c]cc1 + hydrogen atom ([H]); 112.9
C-H: CSC(C)CCCc1c[c]ccc1 + hydrogen atom ([H]); 112.5
C-H: CSC(C)CCCc1[c]cccc1 + hydrogen atom ([H]); 112.5
C-C: [CH2]CCC(C)SC + phenyl radical ([c]1ccccc1); 103.9
C-H: [CH2]C(CCCc1ccccc1)SC + hydrogen atom ([H]); 101.2
C-H: CSC(C)C[CH]Cc1ccccc1 + hydrogen atom ([H]); 98.5
C-H: CSC(C)[CH]CCc1ccccc1 + hydrogen atom ([H]); 96.8
C-H: [CH2]SC(C)CCCc1ccccc1 + hydrogen atom ([H]); 93.9
C-H: CS[C](C)CCCc1ccccc1 + hydrogen atom ([H]); 91.6
C-C: [CH2]C(C)SC + [CH2]Cc1ccccc1; 89.3
C-H: CSC(C)CC[CH]c1ccccc1 + hydrogen atom ([H]); 88.3
C-C: CS[CH]CCCc1ccccc1 + methyl radical ([CH3]); 82.9
C-C: C[CH]SC + [CH2]CCc1ccccc1; 82.8
C-C: [CH2]CC(C)SC + benzyl radical ([CH2]c1ccccc1); 78.1
C-S: methyl radical ([CH3]) + CC([S])CCCc1ccccc1; 74.1
C-S: C[S] + C[CH]CCCc1ccccc1; 72.1

## CC(=O)C1COC([N+](=O)[O-])C1

C-H: CC(=O)C1[CH]C([N+](=O)[O-])OC1 + hydrogen atom ([H]); 99.4
C-H: CC(=O)C1[CH]OC([N+](=O)[O-])C1 + hydrogen atom ([H]); 96.3
C-H: [CH2]C(=O)C1COC([N+](=O)[O-])C1 + hydrogen atom ([H]); 96.0
C-H: CC(=O)C1CO[C]([N+](=O)[O-])C1 + hydrogen atom ([H]); 92.7
C-H: CC(=O)[C]1COC([N+](=O)[O-])C1 + hydrogen atom ([H]); 89.8
C-C: methyl radical ([CH3]) + O=[C]C1COC([N+](=O)[O-])C1; 86.2
C-C: acetyl radical (C[C]=O) + O=[N+]([O-])C1C[CH]CO1; 81.1
C-N: CC(=O)C1C[CH]OC1 + O=[N+][O-]; 60.1